**Electron affinities of radicals (calculated, isolated molecules, 298.15 K, machine-learned potential, ±2 kJ/mol)**

| radical | anion | electron affinity (kJ/mol) |
| --- | --- | --- |
| C=Cc1ccc(C[O])nc1C | C=Cc1ccc(C[O-])nc1C | 211.7 |